# Computed conformers (isolated molecules, atoms numbered as in the SMILES, hydrogens last, machine-learned potential, ±0.4 kJ/mol)

## COC(=O)/C=C/C=C/CC(=O)O

conformer	shape	relative energy (kJ/mol)
1	C1-O2-C3-O4 0°; O2-C3-C5-C6 -178°; C5-C6-C7-C8 -180°; C7-C8-C9-C10 -130°; C8-C9-C10-O11 -10°	0.0
2	C1-O2-C3-O4 0°; O2-C3-C5-C6 -179°; C5-C6-C7-C8 -180°; C7-C8-C9-C10 -117°; C8-C9-C10-O11 124°	1.2
3	C1-O2-C3-O4 0°; O2-C3-C5-C6 2°; C5-C6-C7-C8 -180°; C7-C8-C9-C10 -130°; C8-C9-C10-O11 -10°	2.2
4	C1-O2-C3-O4 0°; O2-C3-C5-C6 179°; C5-C6-C7-C8 179°; C7-C8-C9-C10 -6°; C8-C9-C10-O11 -23°	5.8

## COC(=O)/C=C\C=C/CC(=O)O

conformer	shape	relative energy (kJ/mol)
1	C1-O2-C3-O4 0°; O2-C3-C5-C6 -179°; C5-C6-C7-C8 -178°; C7-C8-C9-C10 -155°; C8-C9-C10-O11 -11°	0.0
2	C1-O2-C3-O4 0°; O2-C3-C5-C6 -179°; C5-C6-C7-C8 179°; C7-C8-C9-C10 98°; C8-C9-C10-O11 -114°	0.7
3	C1-O2-C3-O4 0°; O2-C3-C5-C6 -2°; C5-C6-C7-C8 -179°; C7-C8-C9-C10 -149°; C8-C9-C10-O11 -12°	6.4
4	C1-O2-C3-O4 0°; O2-C3-C5-C6 -1°; C5-C6-C7-C8 178°; C7-C8-C9-C10 95°; C8-C9-C10-O11 -109°	7.9

## COC(=O)/C=C\C=C\CC(=O)O

conformer	shape	relative energy (kJ/mol)
1	C1-O2-C3-O4 0°; O2-C3-C5-C6 180°; C5-C6-C7-C8 180°; C7-C8-C9-C10 -131°; C8-C9-C10-O11 -12°	0.0
2	C1-O2-C3-O4 0°; O2-C3-C5-C6 -1°; C5-C6-C7-C8 179°; C7-C8-C9-C10 -131°; C8-C9-C10-O11 -13°	7.6
3	C1-O2-C3-O4 0°; O2-C3-C5-C6 0°; C5-C6-C7-C8 180°; C7-C8-C9-C10 118°; C8-C9-C10-O11 -124°	9.3
4	C1-O2-C3-O4 -1°; O2-C3-C5-C6 -2°; C5-C6-C7-C8 -179°; C7-C8-C9-C10 4°; C8-C9-C10-O11 -47°	14.4
5	C1-O2-C3-O4 0°; O2-C3-C5-C6 -177°; C5-C6-C7-C8 -179°; C7-C8-C9-C10 -107°; C8-C9-C10-O11 -142°	16.0

## COC/C=N/CS(C)(=O)=O

conformer	shape	relative energy (kJ/mol)
1	C1-O2-C3-C4 -69°; O2-C3-C4-N5 132°; C4-N5-C6-S7 101°; N5-C6-S7-C8 60°	0.0
2	C1-O2-C3-C4 178°; O2-C3-C4-N5 144°; C4-N5-C6-S7 -102°; N5-C6-S7-C8 -58°	2.4
3	C1-O2-C3-C4 -73°; O2-C3-C4-N5 135°; C4-N5-C6-S7 -101°; N5-C6-S7-C8 -59°	3.5
4	C1-O2-C3-C4 77°; O2-C3-C4-N5 -1°; C4-N5-C6-S7 -94°; N5-C6-S7-C8 -57°	6.6